**Computed conformers of O=C(O)c1cocc1C1CC1 (isolated molecules, atoms numbered as in the SMILES, hydrogens last, ±0.1 kcal/mol)**

| conformer | shape | relative energy (kcal/mol) |
| --- | --- | --- |
| 1 | O1-C2-O3-H12 0°; O1-C2-C4-C5 -177°; C7-C8-C9-C10 -86° | 0.00 |
| 2 | O1-C2-O3-H12 0°; O1-C2-C4-C5 179°; C7-C8-C9-C10 143° | 1.02 |
| 3 | O1-C2-O3-H12 0°; O1-C2-C4-C5 0°; C7-C8-C9-C10 -142° | 3.11 |
| 4 | O1-C2-O3-H12 176°; O1-C2-C4-C5 -9°; C7-C8-C9-C10 -34° | 3.52 |
| 5 | O1-C2-O3-H12 -171°; O1-C2-C4-C5 -157°; C7-C8-C9-C10 -88° | 6.00 |